# Calculated tautomeric equilibria (gas phase, 298.15 K, ±1.5 to 4 kJ/mol)

tautomer A	tautomer B	ΔH (A to B) (kJ/mol)	ΔG (A to B) (kJ/mol)
CC(C(=O)O)N(C)C	CC(=C(O)O)N(C)C	86.5	82.4
CC(=O)Nc1ccc(S(C)(=O)=O)s1	C=C(O)Nc1ccc(S(C)(=O)=O)s1	104.4	105.9
CC(=O)Nc1ccc(S(C)(=O)=O)s1	CC(=O)N=C1CC=C(S(C)(=O)=O)S1	63.7	65.6
CC(=O)Nc1ccc(S(C)(=O)=O)s1	C=C(O)N=C1CC=C(S(C)(=O)=O)S1	141.6	143.9
CC(=O)Nc1ccc(S(C)(=O)=O)s1	CC(O)=Nc1ccc(S(C)(=O)=O)s1	41.4	42.2
CC(C)(C)C=CCC(N)=O	CC(C)(C)C=CC=C(N)O	80.0	80.3
CC(C)(C)C=CCC(N)=O	CC(C)(C)C=CCC(=N)O	46.2	48.1
CC(=O)Nc1nc(C(C)=O)co1	C=C(O)c1coc(NC(C)=O)n1	44.3	46.9
CC(=O)Nc1nc(C(C)=O)co1	CC(=O)N=c1[nH]c(C(C)=O)co1	14.8	14.3
CC(=O)Nc1nc(C(C)=O)co1	C=C(O)Nc1nc(C(C)=O)co1	81.1	82.7
CC(=O)Nc1nc(C(C)=O)co1	C=C(O)c1coc(N=C(C)O)n1	51.0	55.9
OCc1c[nH]c(CO)n1	OCc1cnc(CO)[nH]1	2.3	2.6
O=C(CS)c1cccc(C(F)(F)F)c1	OC(=CS)c1cccc(C(F)(F)F)c1	22.3	23.1
O=C(CS)c1cccc(C(F)(F)F)c1	OC(C=S)c1cccc(C(F)(F)F)c1	58.3	60.3
COCNC(=O)c1cccc(C(N)=O)c1	COCNC(=O)c1cccc(C(=N)O)c1	49.3	50.6
COCNC(=O)c1cccc(C(N)=O)c1	COCN=C(O)c1cccc(C(=N)O)c1	94.4	97.5
COCNC(=O)c1cccc(C(N)=O)c1	COCN=C(O)c1cccc(C(N)=O)c1	52.0	51.1
CC(=O)Oc1ccc2nc(N)[nH]c2c1	C=C(O)Oc1ccc2[nH]c(N)nc2c1	100.6	102.6
CC(=O)Oc1ccc2nc(N)[nH]c2c1	C=C(O)Oc1ccc2nc(N)[nH]c2c1	100.8	102.7
CC(=O)Oc1ccc2nc(N)[nH]c2c1	CC(=O)Oc1ccc2[nH]c(N)nc2c1	0.0	0.1
CC(=O)Oc1ccc2nc(N)[nH]c2c1	CC(=O)Oc1ccc2[nH]c(=N)[nH]c2c1	28.0	26.1
O=C1CCC(Cc2ccccc2)CC1CO	OCC1CC(Cc2ccccc2)CC=C1O	45.1	45.2
O=C1CCC(Cc2ccccc2)CC1CO	OCC1=C(O)CCC(Cc2ccccc2)C1	39.2	38.3
COC(=O)C1CCC(CN)CC1	COC(O)=C1CCC(CN)CC1	117.5	115.9
O=C(O)CC(=O)c1cccc(C(=O)O)c1	O=C(O)C=C(O)c1cccc(C(=O)O)c1	-12.7	-9.3
O=C(O)CC(=O)c1cccc(C(=O)O)c1	O=C(O)c1cccc(C(=O)C=C(O)O)c1	14.3	17.9
Cc1cc(C(F)(F)F)cc(C(=O)c2ccc3ccccc3c2)c1O	CC1=CC(C(F)(F)F)C=C(C(=O)c2ccc3ccccc3c2)C1=O	106.2	101.8
Cc1cc(C(F)(F)F)cc(C(=O)c2ccc3ccccc3c2)c1O	CC1C=C(C(F)(F)F)C=C(C(=O)c2ccc3ccccc3c2)C1=O	121.7	117.6
Cc1cc(C(F)(F)F)cc(C(=O)c2ccc3ccccc3c2)c1O	CC1=CC(C(F)(F)F)=CC(C(=O)c2ccc3ccccc3c2)C1=O	110.4	106.5